**Electron affinities of radicals, computed (gas phase, 298.15 K, machine-learned potential, ±0.5 kcal/mol)**

radical,anion,electron affinity (kcal/mol)
[NH]S(=O)(=O)c1cnc(OC(=O)c2cccnn2)c2snnc12,[NH-]S(=O)(=O)c1cnc(OC(=O)c2cccnn2)c2snnc12,89.3
[NH]S(=O)(=O)c1cnc[nH]1,[NH-]S(=O)(=O)c1cnc[nH]1,84.0
NS(=O)(=O)C1=CN=C[N]1,NS(=O)(=O)c1cnc[n-]1,84.0
[NH]S(=O)(=O)c1cncc(O)n1,[NH-]S(=O)(=O)c1cncc(O)n1,85.9
NS(=O)(=O)c1cncc([O])n1,NS(=O)(=O)c1cncc([O-])n1,87.4
[NH]S(=O)(=O)c1cncnc1,[NH-]S(=O)(=O)c1cncnc1,88.1
[NH]S(=O)(=O)c1cncnc1C(=O)Nc1cncc2cncnc12,[NH-]S(=O)(=O)c1cncnc1C(=O)Nc1cncc2cncnc12,94.4
NS(=O)(=O)c1cncnc1C(=O)[N]c1cncc2cncnc12,NS(=O)(=O)c1cncnc1C(=O)[N-]c1cncc2cncnc12,87.6
[NH]S(=O)(=O)c1cnnnc1C(=O)Nc1nccs1,[NH-]S(=O)(=O)c1cnnnc1C(=O)Nc1nccs1,105.9
NS(=O)(=O)c1cnnnc1C(=O)[N]c1nccs1,NS(=O)(=O)c1cnnnc1C(=O)[N-]c1nccs1,89.5
[NH]S(=O)(=O)c1cocn1,[NH-]S(=O)(=O)c1cocn1,81.6
[NH]S(=O)(=O)c1csnn1,[NH-]S(=O)(=O)c1csnn1,88.1